## Effects of one substituent, calculated (isolated molecules, 298.15 K, ±0.7 kcal/mol)

### Addition of methanol to the carbonyl group with CO

substituent	molecule	product	reaction enthalpy (kcal/mol)
methoxy	COCC(CC=O)OC	COCC(CC(O)OC)OC	-13.2
H	COCCCC=O	COCCCC(O)OC	-12.9
4-nitrophenyl	COCC(CC=O)c1ccc([N+](=O)[O-])cc1	COCC(CC(O)OC)c1ccc([N+](=O)[O-])cc1	-12.7
allyl	C=CCC(CC=O)COC	C=CCC(COC)CC(O)OC	-12.6
trimethylsilyl	COCC(CC=O)[Si](C)(C)C	COCC(CC(O)OC)[Si](C)(C)C	-12.5
methylthio	COCC(CC=O)SC	COCC(CC(O)OC)SC	-11.6
4-methoxyphenyl	COCC(CC=O)c1ccc(OC)cc1	COCC(CC(O)OC)c1ccc(OC)cc1	-10.4

### Bond dissociation enthalpy

substituent	molecule	product	bond dissociation enthalpy (kcal/mol)
cyclopropyl	Brc1cc2ccc(C3CC3)cc2o1	Brc1cc2ccc(C3CC3)[c]c2o1 + [H]	114.9
vinyl	C=Cc1ccc2cc(Br)oc2c1	C=Cc1[c]c2oc(Br)cc2cc1 + [H]	115.0
aminomethyl	NCc1ccc2cc(Br)oc2c1	NCc1[c]c2oc(Br)cc2cc1 + [H]	115.2
acetamido	CC(=O)Nc1ccc2cc(Br)oc2c1	CC(=O)Nc1[c]c2oc(Br)cc2cc1 + [H]	115.7
carboxy	O=C(O)c1ccc2cc(Br)oc2c1	O=C(O)c1[c]c2oc(Br)cc2cc1 + [H]	116.5
trifluoromethyl	FC(F)(F)c1ccc2cc(Br)oc2c1	FC(F)(F)c1[c]c2oc(Br)cc2cc1 + [H]	116.9
cyano	N#Cc1ccc2cc(Br)oc2c1	N#Cc1[c]c2oc(Br)cc2cc1 + [H]	117.2
acetoxy	CC(=O)Oc1ccc2cc(Br)oc2c1	CC(=O)Oc1[c]c2oc(Br)cc2cc1 + [H]	117.5

### Hydration of the carbonyl group with O

substituent	molecule	product	reaction enthalpy (kcal/mol)
methoxy	COC(C)CC=O	COC(C)CC(O)O	-10.0
methoxymethyl	COCC(C)CC=O	COCC(C)CC(O)O	-8.0
4-(trifluoromethyl)phenyl	CC(CC=O)c1ccc(C(F)(F)F)cc1	CC(CC(O)O)c1ccc(C(F)(F)F)cc1	-7.9
4-cyanophenyl	CC(CC=O)c1ccc(C#N)cc1	CC(CC(O)O)c1ccc(C#N)cc1	-7.9
silyl	CC([SiH3])CC=O	CC([SiH3])CC(O)O	-6.6
cyanomethyl	CC(CC#N)CC=O	CC(CC#N)CC(O)O	-6.6
ethyl	CCC(C)CC=O	CCC(C)CC(O)O	-6.4
chloromethyl	CC(CCl)CC=O	CC(CCl)CC(O)O	-6.3